Relaxed molecules, computed positions (Å). Atoms in the order of the SMILES, hydrogens last

# FC(F)(F)O[C@@H]1C[C@H]1Cc1ccccc1

Aromatic bonds: C10:C11, C10:C15, C11:C12, C12:C13, C13:C14, C14:C15

Angles: F1–C2–F3 108°, F1–C2–F4 106°, F1–C2–O5 113°, F3–C2–F4 108°, F3–C2–O5 108°, F4–C2–O5 113°, C2–O5–C6 114°, O5–C6–C7 115°, O5–C6–C8 118°, C7–C6–C8 61°, C6–C7–C8 60°, C6–C8–C7 59°, C6–C8–C9 122°, C7–C8–C9 123°, C8–C9–C10 114°, C9–C10–C11 121°, C9–C10–C15 121°, C11–C10–C15 119°, C10–C11–C12 121°, C11–C12–C13 120°, C12–C13–C14 120°, C13–C14–C15 120°, C10–C15–C14 121°

| atom | x (Å) | y (Å) | z (Å) |
| --- | --- | --- | --- |
| F1 | 2.887 | -1.631 | 1.496 |
| C2 | 3.436 | -1.155 | 0.372 |
| F3 | 4.591 | -1.765 | 0.183 |
| F4 | 3.680 | 0.142 | 0.593 |
| O5 | 2.668 | -1.367 | -0.703 |
| C6 | 1.372 | -0.793 | -0.621 |
| C7 | 0.712 | -0.534 | -1.928 |
| C8 | 1.194 | 0.617 | -1.078 |
| C9 | 0.253 | 1.575 | -0.371 |
| C10 | -0.982 | 0.927 | 0.193 |
| C11 | -0.981 | 0.401 | 1.485 |
| C12 | -2.108 | -0.232 | 1.998 |
| C13 | -3.257 | -0.345 | 1.223 |
| C14 | -3.273 | 0.181 | -0.064 |
| C15 | -2.143 | 0.812 | -0.574 |
| H16 | 0.781 | -1.177 | 0.197 |
| H17 | 1.285 | -0.763 | -2.813 |
| H18 | -0.348 | -0.736 | -1.984 |
| H19 | 2.106 | 1.074 | -1.436 |
| H20 | -0.039 | 2.354 | -1.077 |
| H21 | 0.805 | 2.062 | 0.435 |
| H22 | -0.090 | 0.492 | 2.094 |
| H23 | -2.090 | -0.632 | 3.002 |
| H24 | -4.135 | -0.834 | 1.621 |
| H25 | -4.165 | 0.104 | -0.671 |
| H26 | -2.161 | 1.225 | -1.573 |

# Nc1ccc(-c2ccc(-c3ccccc3)[nH]2)cc1

Aromatic bonds: C2:C3, C2:C18, C3:C4, C4:C5, C5:C17, C6:C7, C6:N16, C7:C8, C8:C9, C9:N16, C10:C11, C10:C15, C11:C12, C12:C13, C13:C14, C14:C15, C17:C18

Angles: N1–C2–C3 121°, N1–C2–C18 121°, C3–C2–C18 119°, C2–C3–C4 120°, C3–C4–C5 121°, C4–C5–C6 122°, C4–C5–C17 118°, C6–C5–C17 121°, C5–C6–C7 131°, C5–C6–N16 122°, C7–C6–N16 107°, C6–C7–C8 108°, C7–C8–C9 108°, C8–C9–C10 131°, C8–C9–N16 107°, C10–C9–N16 122°, C9–C10–C11 120°, C9–C10–C15 121°, C11–C10–C15 118°, C10–C11–C12 121°, C11–C12–C13 120°, C12–C13–C14 119°, C13–C14–C15 120°, C10–C15–C14 121°, C6–N16–C9 111°, C5–C17–C18 121°, C2–C18–C17 121°

| atom | x (Å) | y (Å) | z (Å) |
| --- | --- | --- | --- |
| N1 | -2.920 | 3.544 | -3.980 |
| C2 | -2.039 | 2.794 | -3.196 |
| C3 | -2.455 | 1.610 | -2.587 |
| C4 | -1.591 | 0.900 | -1.765 |
| C5 | -0.293 | 1.349 | -1.512 |
| C6 | 0.623 | 0.605 | -0.655 |
| C7 | 2.002 | 0.576 | -0.610 |
| C8 | 2.382 | -0.318 | 0.421 |
| C9 | 1.229 | -0.822 | 0.988 |
| C10 | 1.031 | -1.779 | 2.070 |
| C11 | 2.032 | -1.976 | 3.029 |
| C12 | 1.857 | -2.891 | 4.057 |
| C13 | 0.676 | -3.619 | 4.159 |
| C14 | -0.326 | -3.429 | 3.215 |
| C15 | -0.148 | -2.523 | 2.177 |
| N16 | 0.172 | -0.263 | 0.308 |
| C17 | 0.112 | 2.541 | -2.121 |
| C18 | -0.741 | 3.249 | -2.952 |
| H19 | -2.468 | 4.119 | -4.671 |
| H20 | -3.666 | 3.005 | -4.390 |
| H21 | -3.456 | 1.240 | -2.765 |
| H22 | -1.932 | -0.037 | -1.343 |
| H23 | 2.661 | 1.109 | -1.274 |
| H24 | 3.385 | -0.599 | 0.692 |
| H25 | 2.941 | -1.393 | 2.971 |
| H26 | 2.642 | -3.028 | 4.788 |
| H27 | 0.540 | -4.327 | 4.964 |
| H28 | -1.245 | -3.995 | 3.279 |
| H29 | -0.923 | -2.418 | 1.428 |
| H30 | -0.784 | -0.325 | 0.605 |
| H31 | 1.105 | 2.925 | -1.927 |
| H32 | -0.407 | 4.174 | -3.404 |